Vibrations, computed (isolated molecules, harmonic):

COC(=O)/C=N\Cc1ccco1, C8H9NO3

Vibrational wavenumbers, cm⁻¹: 16, 48, 83, 85, 148, 172, 175, 234, 248, 354, 397, 406, 538, 611, 621, 701, 712, 743, 805, 825, 878, 898, 914, 931, 970, 1002, 1003, 1025, 1038, 1103, 1168, 1186, 1217, 1237, 1246, 1252, 1253, 1372, 1408, 1435, 1451, 1479, 1497, 1507, 1555, 1651, 1705, 1788, 3038, 3068, 3076, 3149, 3151, 3187, 3261, 3283, 3294
Zero-point energy: 102.3 kcal/mol
Entropy at 298.15 K (vibrations below 60 cm^-1 counted as 60): 447.7 J/(mol K)
Rotational constants (GHz): 3.987, 0.351, 0.324

CC[C@H](CCC#N)CNC(C)=O, C9H16N2O

Vibrational wavenumbers, cm⁻¹: 35, 47, 51, 70, 88, 93, 106, 186, 217, 223, 258, 293, 313, 380, 385, 423, 444, 453, 577, 609, 623, 666, 754, 792, 829, 866, 904, 958, 975, 1004, 1023, 1047, 1058, 1061, 1088, 1129, 1159, 1178, 1210, 1255, 1279, 1299, 1311, 1332, 1356, 1366, 1390, 1406, 1413, 1419, 1424, 1478, 1480, 1491, 1495, 1499, 1503, 1510, 1516, 1562, 1738, 2292, 3012, 3020, 3042, 3051, 3053, 3058, 3060, 3072, 3098, 3116, 3120, 3123, 3126, 3144, 3147, 3665
Zero-point energy: 153.4 kcal/mol
Entropy at 298.15 K (vibrations below 60 cm^-1 counted as 60): 501.6 J/(mol K)
Rotational constants (GHz): 1.097, 0.622, 0.451

C#Cc1nc(F)c(C(OC)OC)o1, C8H8FNO3

Vibrational wavenumbers, cm⁻¹: 18, 68, 82, 92, 116, 144, 152, 162, 225, 276, 300, 339, 341, 376, 438, 484, 565, 624, 643, 647, 692, 698, 738, 760, 885, 945, 995, 1028, 1119, 1149, 1184, 1188, 1192, 1218, 1228, 1235, 1300, 1367, 1400, 1457, 1473, 1482, 1498, 1502, 1515, 1523, 1566, 1700, 2190, 3023, 3028, 3031, 3099, 3102, 3157, 3161, 3462
Zero-point energy: 96.3 kcal/mol
Entropy at 298.15 K (vibrations below 60 cm^-1 counted as 60): 475.9 J/(mol K)
Rotational constants (GHz): 1.522, 0.502, 0.428

c1ccc(-c2ccc(C3CC3)[nH]2)cc1, C13H13N

Vibrational wavenumbers, cm⁻¹: 32, 43, 90, 96, 141, 201, 274, 288, 381, 409, 415, 478, 499, 525, 605, 626, 660, 691, 692, 705, 768, 788, 800, 834, 851, 855, 898, 922, 928, 954, 984, 1002, 1002, 1015, 1047, 1054, 1058, 1080, 1083, 1100, 1109, 1132, 1172, 1201, 1205, 1210, 1244, 1262, 1309, 1325, 1354, 1392, 1426, 1462, 1471, 1488, 1510, 1518, 1568, 1622, 1637, 1658, 3146, 3148, 3157, 3170, 3180, 3190, 3197, 3209, 3236, 3243, 3250, 3258, 3670
Zero-point energy: 141.8 kcal/mol
Entropy at 298.15 K (vibrations below 60 cm^-1 counted as 60): 449.2 J/(mol K)
Rotational constants (GHz): 2.242, 0.321, 0.292

CSC/N=C/CS, C4H9NS2

Vibrational wavenumbers, cm⁻¹: 34, 75, 104, 123, 159, 233, 263, 284, 373, 416, 538, 703, 729, 773, 806, 905, 934, 981, 994, 1034, 1072, 1105, 1219, 1240, 1265, 1301, 1355, 1389, 1468, 1472, 1479, 1496, 1713, 2701, 3008, 3028, 3049, 3075, 3092, 3140, 3148, 3156
Zero-point energy: 79.2 kcal/mol
Entropy at 298.15 K (vibrations below 60 cm^-1 counted as 60): 406.9 J/(mol K)
Rotational constants (GHz): 3.712, 0.678, 0.643